Conformers, computed (isolated molecules, atoms numbered as in the SMILES, hydrogens last, ±0.4 kJ/mol)

**C=C(C)/C=C/COO**

conformer	shape	energy above the lowest (kJ/mol)
1	C1-C2-C4-C5 -179°; C4-C5-C6-O7 116°; C5-C6-O7-O8 -72°; C6-O7-O8-H18 90°	0.0
2	C1-C2-C4-C5 178°; C4-C5-C6-O7 -121°; C5-C6-O7-O8 -172°; C6-O7-O8-H18 -119°	3.1
3	C1-C2-C4-C5 179°; C4-C5-C6-O7 17°; C5-C6-O7-O8 74°; C6-O7-O8-H18 -84°	3.7
4	C1-C2-C4-C5 -179°; C4-C5-C6-O7 119°; C5-C6-O7-O8 177°; C6-O7-O8-H18 -116°	4.0
5	C1-C2-C4-C5 -179°; C4-C5-C6-O7 115°; C5-C6-O7-O8 70°; C6-O7-O8-H18 -117°	4.1

**C=C(C)/C=C\COO**

conformer	shape	energy above the lowest (kJ/mol)
1	C1-C2-C4-C5 -179°; C4-C5-C6-O7 110°; C5-C6-O7-O8 -72°; C6-O7-O8-H18 90°	0.0
2	C1-C2-C4-C5 -47°; C4-C5-C6-O7 -135°; C5-C6-O7-O8 72°; C6-O7-O8-H18 -99°	1.3
3	C1-C2-C4-C5 43°; C4-C5-C6-O7 141°; C5-C6-O7-O8 173°; C6-O7-O8-H18 110°	3.0
4	C1-C2-C4-C5 43°; C4-C5-C6-O7 135°; C5-C6-O7-O8 73°; C6-O7-O8-H18 -127°	3.5
5	C1-C2-C4-C5 -42°; C4-C5-C6-O7 -141°; C5-C6-O7-O8 -178°; C6-O7-O8-H18 119°	4.0

**Cc1nccc(CO)n1**

conformer	shape	energy above the lowest (kJ/mol)
1	C5-C6-C7-O8 -179°; C6-C7-O8-H17 -2°; hydrogen bond O8-H···N9 1.99 Å	0.0
2	C5-C6-C7-O8 -1°; C6-C7-O8-H17 180°	7.2

**CC(=O)C[P@@](c1ncncc1NN)[C@@H](N)OC[C@@H]1CS[C@@H](C)N1**

conformer	shape	energy above the lowest (kJ/mol)
1	C1-C2-C4-P5 138°; C2-C4-P5-C6 -46°; C4-P5-C6-N7 -16°; C10-C11-N12-N13 13°; C11-N12-N13-H32 100°; hydrogen bond N12-H···O16 1.95 Å; hydrogen bond N15-H···O3 2.12 Å; hydrogen bond N23-H···N15 2.08 Å	0.0
2	C1-C2-C4-P5 -125°; C2-C4-P5-C6 -32°; C4-P5-C6-N7 128°; C10-C11-N12-N13 -5°; C11-N12-N13-H32 78°; hydrogen bond N12-H···O3 2.10 Å	1.8
3	C1-C2-C4-P5 -167°; C2-C4-P5-C6 -170°; C4-P5-C6-N7 13°; C10-C11-N12-N13 -26°; C11-N12-N13-H32 149°	4.5
4	C1-C2-C4-P5 92°; C2-C4-P5-C6 89°; C4-P5-C6-N7 38°; C10-C11-N12-N13 -24°; C11-N12-N13-H32 82°; hydrogen bond N15-H···N7 2.24 Å	5.9
5	C1-C2-C4-P5 -66°; C2-C4-P5-C6 99°; C4-P5-C6-N7 -3°; C10-C11-N12-N13 -20°; C11-N12-N13-H32 82°	6.9

**CC(=O)C[P@@](c1ncncc1NN)[C@@H](N)OC[C@H]1CS[C@@H](C)N1**

conformer	shape	energy above the lowest (kJ/mol)
1	C1-C2-C4-P5 92°; C2-C4-P5-C6 -60°; C4-P5-C6-N7 105°; C10-C11-N12-N13 22°; C11-N12-N13-H32 37°; hydrogen bond N15-H···O3 2.25 Å	0.0
2	C1-C2-C4-P5 -88°; C2-C4-P5-C6 178°; C4-P5-C6-N7 177°; C10-C11-N12-N13 -20°; C11-N12-N13-H32 81°	1.9
3	C1-C2-C4-P5 171°; C2-C4-P5-C6 74°; C4-P5-C6-N7 62°; C10-C11-N12-N13 -22°; C11-N12-N13-H32 80°; hydrogen bond N15-H···N7 2.22 Å	7.0
4	C1-C2-C4-P5 -173°; C2-C4-P5-C6 -177°; C4-P5-C6-N7 -21°; C10-C11-N12-N13 13°; C11-N12-N13-H32 98°; hydrogen bond N12-H···N15 2.05 Å	15.9
5	C1-C2-C4-P5 -149°; C2-C4-P5-C6 71°; C4-P5-C6-N7 -14°; C10-C11-N12-N13 12°; C11-N12-N13-H32 99°; hydrogen bond N12-H···N15 2.03 Å	18.6

**CS[C@@]12CCN[C@@H]1CCC[C@@H]2N(C(C)=O)C(C)C**

conformer	shape	energy above the lowest (kJ/mol)
1	C1-S2-C3-C4 51°; C10-C11-N12-C13 116°; C11-N12-C13-C14 4°; C11-N12-C16-C17 106°; S2 on C3 equatorial; C4 on C3 axial; N6 on C7 equatorial; N12 on C11 equatorial	0.0
2	C1-S2-C3-C4 -165°; C10-C11-N12-C13 120°; C11-N12-C13-C14 175°; C11-N12-C16-C17 107°; S2 on C3 equatorial; C4 on C3 axial; N6 on C7 equatorial; N12 on C11 equatorial	0.1
3	C1-S2-C3-C4 -152°; C10-C11-N12-C13 115°; C11-N12-C13-C14 3°; C11-N12-C16-C17 110°; S2 on C3 equatorial; C4 on C3 axial; N6 on C7 equatorial; N12 on C11 equatorial	2.0
4	C1-S2-C3-C4 -168°; C10-C11-N12-C13 114°; C11-N12-C13-C14 -177°; C11-N12-C16-C17 114°; S2 on C3 equatorial; C4 on C3 axial; N6 on C7 equatorial; N12 on C11 equatorial	2.0